# Proton affinities, computed (gas phase, 298.15 K, from a machine-learned potential, ±0.02 eV)

## CC(=S)c1ccncc1

ion formed	atom	proton affinity (eV)
CC(=S)c1cc[nH+]cc1	N	9.611
CC(=[SH+])c1ccncc1	S	8.671

## C#CCCC(=O)OCS

ion formed	atom	proton affinity (eV)
C#CCCC(=[OH+])OCS	O	8.772
C#CCCC(=O)OC[SH2+]	S	8.089
C#CCCC(=O)[OH+]CS	O	8.005